**Geometry and vibrations, computed (gas phase, Å, at the energy minimum)**

C[Si](C)(C)/C=C\CF, C6H13FSi

21
C[Si](C)(C)/C=C\CF
C 0.9018 1.6747 -0.6691
Si -0.1933 0.1637 -0.7075
C 0.7388 -1.3395 -1.3038
C -1.5968 0.4921 -1.9019
C -1.0464 -0.1429 0.9392
C -0.5758 -0.4314 2.1586
C 0.8461 -0.5941 2.5707
F 1.7202 -0.4033 1.5144
H 1.7421 1.5480 0.0103
H 0.3349 2.5522 -0.3548
H 1.2948 1.8745 -1.6678
H 0.0821 -2.2101 -1.3366
H 1.1143 -1.1703 -2.3149
H 1.5846 -1.5732 -0.6602
H -2.1858 1.3570 -1.5912
H -1.2191 0.6926 -2.9056
H -2.2704 -0.3642 -1.9657
H -2.1319 -0.0784 0.8911
H -1.2669 -0.5773 2.9851
H 1.0192 -1.5978 2.9629
H 1.1074 0.1274 3.3469

Vibrational wavenumbers, cm⁻¹: 53, 80, 128, 138, 142, 162, 174, 188, 217, 222, 224, 349, 393, 579, 640, 672, 683, 699, 706, 722, 785, 796, 868, 872, 879, 920, 1008, 1046, 1092, 1221, 1277, 1285, 1286, 1293, 1394, 1426, 1457, 1463, 1465, 1469, 1474, 1482, 1505, 1668, 3023, 3030, 3030, 3042, 3085, 3098, 3104, 3105, 3106, 3109, 3127, 3136, 3138
Zero-point energy: 459.0 kJ/mol
Entropy at 298.15 K (vibrations below 60 cm^-1 counted as 60): 442.6 J/(mol K)
Rotational constants (GHz): 2.398, 1.136, 1.029

C[Si](C)(C)/C=C/COC(F)(F)F, C7H13F3OSi

25
C[Si](C)(C)/C=C/COC(F)(F)F
C 0.3554 0.9082 -2.4189
Si 0.6900 1.5632 -0.7046
C -0.1565 3.2108 -0.4661
C 2.5261 1.7592 -0.4310
C 0.0267 0.3536 0.5536
C -0.6462 -0.7609 0.2471
C -1.2051 -1.6968 1.2636
O -0.7365 -3.0218 0.9303
C -1.2690 -4.0053 1.6595
F -1.0337 -3.8611 2.9702
F -0.7426 -5.1511 1.2679
F -2.5995 -4.0891 1.5228
H 0.8159 -0.0688 -2.5695
H 0.7649 1.5870 -3.1683
H -0.7140 0.8116 -2.6106
H -1.2338 3.1233 -0.6096
H 0.2190 3.9474 -1.1781
H 0.0165 3.6018 0.5375
H 2.9500 2.4701 -1.1417
H 3.0464 0.8090 -0.5544
H 2.7374 2.1284 0.5736
H 0.1923 0.5483 1.6128
H -0.8397 -1.0311 -0.7861
H -0.8685 -1.4356 2.2656
H -2.2956 -1.7004 1.2345

Vibrational wavenumbers, cm⁻¹: 16, 24, 51, 82, 114, 132, 151, 157, 168, 174, 185, 196, 215, 259, 304, 329, 424, 441, 465, 604, 625, 629, 677, 685, 701, 704, 726, 749, 786, 804, 864, 866, 884, 900, 1007, 1022, 1068, 1118, 1187, 1235, 1266, 1288, 1289, 1296, 1303, 1313, 1332, 1425, 1458, 1460, 1462, 1471, 1471, 1479, 1517, 1674, 3028, 3028, 3029, 3053, 3096, 3110, 3111, 3112, 3114, 3115, 3116, 3116, 3151
Zero-point energy: 504.9 kJ/mol
Entropy at 298.15 K (vibrations below 60 cm^-1 counted as 60): 525.1 J/(mol K)
Rotational constants (GHz): 1.905, 0.247, 0.246

C[Si](C)(C)/C=C\COC(F)(F)F, C7H13F3OSi

25
C[Si](C)(C)/C=C\COC(F)(F)F
C 1.3151 2.0069 -2.2767
Si 0.3966 1.0937 -0.9339
C 1.2348 1.3829 0.7104
C -1.3711 1.6992 -0.8738
C 0.4690 -0.7286 -1.3843
C -0.0198 -1.7724 -0.7029
C -0.7951 -1.6599 0.5649
O -0.0828 -2.4196 1.5670
C -0.6378 -2.3972 2.7811
F -1.8872 -2.8803 2.7891
F -0.7103 -1.1586 3.2900
F 0.0961 -3.1342 3.5938
H 1.3261 3.0806 -2.0858
H 2.3504 1.6697 -2.3430
H 0.8483 1.8462 -3.2497
H 0.7367 0.8660 1.5313
H 1.2469 2.4481 0.9478
H 2.2675 1.0339 0.6811
H -1.3940 2.7754 -0.6927
H -1.8813 1.5085 -1.8185
H -1.9475 1.2200 -0.0818
H 0.9928 -0.9775 -2.3049
H 0.1227 -2.7870 -1.0599
H -0.8838 -0.6281 0.8975
H -1.7923 -2.0877 0.4541

Vibrational wavenumbers, cm⁻¹: 16, 19, 41, 98, 123, 134, 144, 156, 170, 173, 204, 213, 220, 248, 303, 411, 438, 444, 514, 597, 622, 630, 677, 679, 690, 703, 709, 726, 783, 784, 865, 866, 880, 896, 998, 1022, 1060, 1086, 1184, 1229, 1269, 1288, 1291, 1294, 1301, 1314, 1386, 1434, 1457, 1459, 1460, 1470, 1471, 1477, 1522, 1664, 3027, 3028, 3029, 3060, 3108, 3108, 3111, 3111, 3114, 3115, 3116, 3128, 3152
Zero-point energy: 505.5 kJ/mol
Entropy at 298.15 K (vibrations below 60 cm^-1 counted as 60): 518.3 J/(mol K)
Rotational constants (GHz): 1.619, 0.347, 0.336

C[Si](C)(C)/C=C\C[SiH3], C6H16Si2

24
C[Si](C)(C)/C=C\C[SiH3]
C -1.4436 0.8427 -1.7216
Si 0.2898 0.6581 -1.0418
C 1.5172 1.1685 -2.3540
C 0.4978 1.7728 0.4464
C 0.6441 -1.1293 -0.6258
C 0.0530 -1.8959 0.3044
C -0.9996 -1.4612 1.2748
Si -0.3010 -1.3312 3.0147
H -1.6421 1.8812 -1.9922
H -1.5734 0.2324 -2.6162
H -2.2014 0.5359 -0.9999
H 1.3499 2.2010 -2.6640
H 2.5412 1.0931 -1.9853
H 1.4340 0.5369 -3.2395
H -0.2120 1.5420 1.2410
H 0.3449 2.8148 0.1590
H 1.5010 1.6831 0.8644
H 1.4122 -1.6220 -1.2178
H 0.3699 -2.9304 0.4122
H -1.4328 -0.4999 0.9963
H -1.8142 -2.1896 1.3011
H -1.3700 -0.9774 3.9715
H 0.7508 -0.2977 3.0616
H 0.2842 -2.6281 3.4107

Vibrational wavenumbers, cm⁻¹: 37, 70, 112, 120, 140, 148, 158, 168, 196, 200, 221, 235, 247, 414, 489, 536, 587, 624, 658, 675, 694, 699, 706, 770, 779, 800, 859, 862, 872, 877, 944, 964, 968, 998, 1020, 1141, 1185, 1254, 1288, 1288, 1296, 1398, 1450, 1458, 1459, 1460, 1470, 1471, 1477, 1642, 2245, 2250, 2260, 3026, 3027, 3028, 3036, 3093, 3104, 3108, 3108, 3110, 3111, 3114, 3117, 3126
Zero-point energy: 517.1 kJ/mol
Entropy at 298.15 K (vibrations below 60 cm^-1 counted as 60): 473.2 J/(mol K)
Rotational constants (GHz): 2.313, 0.696, 0.669

C[Si](C)(C)/C=C\Cc1ccc(C#N)cc1, C13H17NSi

32
C[Si](C)(C)/C=C\Cc1ccc(C#N)cc1
C 1.5871 3.0389 -2.5801
Si 0.9814 2.1870 -1.0336
C 2.2327 0.8938 -0.5192
C 0.7803 3.4505 0.3300
C -0.6647 1.4014 -1.4624
C -1.4606 0.6622 -0.6768
C -1.1824 0.2884 0.7506
C -1.0926 -1.2068 0.9459
C -0.2752 -1.9767 0.1153
C -0.1718 -3.3473 0.2922
C -0.8984 -3.9711 1.3092
C -0.8024 -5.3905 1.4915
N -0.7268 -6.5368 1.6397
C -1.7209 -3.2150 2.1436
C -1.8115 -1.8426 1.9565
H 0.8726 3.7900 -2.9198
H 1.7297 2.3241 -3.3919
H 2.5402 3.5401 -2.4062
H 2.3896 0.1663 -1.3171
H 1.9275 0.3475 0.3741
H 3.1944 1.3641 -0.3058
H 0.4215 3.0025 1.2571
H 0.0669 4.2220 0.0376
H 1.7331 3.9383 0.5431
H -1.0303 1.5687 -2.4738
H -2.3930 0.2683 -1.0732
H -1.9768 0.6776 1.3913
H -0.2525 0.7512 1.0854
H 0.2774 -1.4952 -0.6802
H 0.4624 -3.9397 -0.3512
H -2.2840 -3.7026 2.9259
H -2.4531 -1.2584 2.6023

Vibrational wavenumbers, cm⁻¹: 16, 30, 40, 79, 100, 129, 139, 149, 165, 174, 180, 190, 216, 221, 237, 282, 340, 381, 408, 424, 482, 517, 549, 560, 608, 654, 664, 677, 694, 700, 707, 722, 762, 780, 783, 834, 856, 859, 864, 866, 879, 938, 975, 992, 1019, 1037, 1041, 1127, 1187, 1198, 1218, 1228, 1256, 1289, 1290, 1297, 1303, 1324, 1354, 1398, 1443, 1457, 1460, 1460, 1468, 1471, 1477, 1482, 1546, 1611, 1650, 1660, 2280, 3025, 3027, 3028, 3038, 3083, 3102, 3106, 3109, 3110, 3112, 3113, 3115, 3129, 3184, 3188, 3208, 3210
Zero-point energy: 686.3 kJ/mol
Entropy at 298.15 K (vibrations below 60 cm^-1 counted as 60): 556.0 J/(mol K)
Rotational constants (GHz): 1.378, 0.209, 0.197

C[Si](C)(C)C/C=C/C1CC1, C9H18Si

28
C[Si](C)(C)C/C=C/C1CC1
C -0.0744 2.8994 -2.4342
Si 0.2734 1.2902 -1.5488
C 2.0400 0.7695 -1.8653
C -0.8971 -0.0350 -2.1490
C 0.0081 1.5290 0.3023
C 0.4290 0.3271 1.0867
C -0.3996 -0.5960 1.5837
C 0.0330 -1.8088 2.2984
C -0.8162 -2.3474 3.4224
C -0.7504 -3.0862 2.1197
H 0.6096 3.6843 -2.1078
H -1.0924 3.2439 -2.2463
H 0.0429 2.7843 -3.5130
H 2.2645 -0.1797 -1.3770
H 2.7456 1.5140 -1.4927
H 2.2225 0.6451 -2.9338
H -0.7393 -0.2538 -3.2062
H -1.9360 0.2746 -2.0239
H -0.7537 -0.9595 -1.5879
H -1.0522 1.7386 0.4686
H 0.5641 2.4136 0.6264
H 1.4976 0.1794 1.2159
H -1.4730 -0.4668 1.4615
H 1.1030 -1.9183 2.4134
H -1.7240 -1.8095 3.6517
H -0.3105 -2.7732 4.2755
H -0.1999 -4.0137 2.0866
H -1.6144 -3.0452 1.4729

Vibrational wavenumbers, cm⁻¹: 29, 37, 73, 116, 143, 152, 159, 163, 171, 197, 212, 218, 237, 293, 398, 415, 465, 603, 673, 676, 691, 704, 711, 765, 777, 809, 823, 837, 863, 867, 882, 889, 925, 968, 983, 1045, 1050, 1074, 1126, 1131, 1187, 1204, 1220, 1229, 1286, 1287, 1293, 1299, 1330, 1414, 1449, 1458, 1461, 1462, 1470, 1472, 1473, 1478, 1513, 1714, 3017, 3025, 3025, 3026, 3068, 3107, 3107, 3109, 3110, 3111, 3112, 3115, 3131, 3142, 3146, 3164, 3228, 3242
Zero-point energy: 640.2 kJ/mol
Entropy at 298.15 K (vibrations below 60 cm^-1 counted as 60): 493.2 J/(mol K)
Rotational constants (GHz): 2.382, 0.446, 0.438